## Bond dissociation enthalpies (computed, isolated molecules, 298.15 K, some bonds left out, ±2 kJ/mol)

### COS(=O)(=O)c1cccc(N(C)C)c1

| bond | radicals formed | bond dissociation enthalpy (kJ/mol) |
| --- | --- | --- |
| C-N | C[N]c1cccc(S(=O)(=O)OC)c1 + [CH3] | 300 |
| O-S | C[O] + CN(C)c1cccc([S](=O)=O)c1 | 335 |
| C-O | [CH3] + CN(C)c1cccc(S([O])(=O)=O)c1 | 362 |
| C-S | CO[S](=O)=O + CN(C)c1c[c]ccc1 | 375 |
| C-H | [CH2]N(C)c1cccc(S(=O)(=O)OC)c1 + [H] | 379 |
| C-N | COS(=O)(=O)c1c[c]ccc1 + C[N]C | 403 |
| C-H | [CH2]OS(=O)(=O)c1cccc(N(C)C)c1 + [H] | 421 |
| C-H | COS(=O)(=O)c1cc[c]c(N(C)C)c1 + [H] | 467 |
| C-H | COS(=O)(=O)c1c[c]cc(N(C)C)c1 + [H] | 472 |
| C-H | COS(=O)(=O)c1[c]c(N(C)C)ccc1 + [H] | 474 |
| C-H | COS(=O)(=O)c1[c]ccc(N(C)C)c1 + [H] | 485 |

### CSC(=O)CS

| bond | radicals formed | bond dissociation enthalpy (kJ/mol) |
| --- | --- | --- |
| C-S | [CH2]C(=O)SC + [SH] | 286 |
| C-S | [CH3] + O=C([S])CS | 312 |
| C-S | C[S] + O=[C]CS | 313 |
| C-C | CS[C]=O + [CH2]S | 315 |
| C-H | CSC(=O)[CH]S + [H] | 345 |
| S-H | CSC(=O)C[S] + [H] | 368 |
| C-H | [CH2]SC(=O)CS + [H] | 401 |

### CSc1csc(C(F)(F)F)n1

| bond | radicals formed | bond dissociation enthalpy (kJ/mol) |
| --- | --- | --- |
| C-S | [CH3] + FC(F)(F)c1nc([S])cs1 | 290 |
| C-S | C[S] + FC(F)(F)c1n[c]cs1 | 373 |
| C-H | [CH2]Sc1csc(C(F)(F)F)n1 + [H] | 399 |
| C-C | CSc1cs[c]n1 + F[C](F)F | 441 |
| C-F | CSc1csc([C](F)F)n1 + [F] | 483 |
| C-H | CSc1[c]sc(C(F)(F)F)n1 + [H] | 501 |

### COCCc1cccc(Cl)c1

| bond | radicals formed | bond dissociation enthalpy (kJ/mol) |
| --- | --- | --- |
| C-C | [CH2]OC + [CH2]c1cccc(Cl)c1 | 313 |
| C-O | [CH3] + [O]CCc1cccc(Cl)c1 | 351 |
| C-O | C[O] + [CH2]Cc1cccc(Cl)c1 | 362 |
| C-H | COC[CH]c1cccc(Cl)c1 + [H] | 375 |
| C-H | CO[CH]Cc1cccc(Cl)c1 + [H] | 398 |
| C-H | [CH2]OCCc1cccc(Cl)c1 + [H] | 403 |
| C-Cl | COCCc1c[c]ccc1 + [Cl] | 406 |
| C-C | [CH2]COC + Clc1c[c]ccc1 | 435 |
| C-H | COCCc1c[c]cc(Cl)c1 + [H] | 472 |
| C-H | COCCc1[c]ccc(Cl)c1 + [H] | 473 |
| C-H | COCCc1[c]c(Cl)ccc1 + [H] | 478 |
| C-H | COCCc1cc[c]c(Cl)c1 + [H] | 480 |

### O=C1C=C(S)C(=O)O1

| bond | radicals formed | bond dissociation enthalpy (kJ/mol) |
| --- | --- | --- |
| S-H | O=C1C=C([S])C(=O)O1 + [H] | 372 |
| C-S | O=C1[C]=CC(=O)O1 + [SH] | 409 |
| C-H | O=C1[C]=C(S)C(=O)O1 + [H] | 502 |

### N#CC1CC(C=O)OC1=O

| bond | radicals formed | bond dissociation enthalpy (kJ/mol) |
| --- | --- | --- |
| C-C | N#CC1C[CH]OC1=O + [CH]=O | 331 |
| C-H | N#CC1C[C](C=O)OC1=O + [H] | 358 |
| C-H | N#C[C]1CC(C=O)OC1=O + [H] | 368 |
| C-H | N#CC1CC([C]=O)OC1=O + [H] | 382 |
| C-H | N#CC1[CH]C(C=O)OC1=O + [H] | 421 |
| C-C | [C]#N + O=CC1C[CH]C(=O)O1 | 456 |

### C#CC1CCC(=O)C(OC)C1

| bond | radicals formed | bond dissociation enthalpy (kJ/mol) |
| --- | --- | --- |
| C-O | C#CC1C[CH]C(=O)CC1 + C[O] | 324 |
| C-O | C#CC1CCC(=O)C([O])C1 + [CH3] | 345 |
| C-H | C#CC1CCC(=O)[C](OC)C1 + [H] | 347 |
| C-H | C#C[C]1CCC(=O)C(OC)C1 + [H] | 368 |
| C-H | C#CC1C[CH]C(=O)C(OC)C1 + [H] | 384 |
| C-H | C#CC1CCC(=O)C(O[CH2])C1 + [H] | 405 |
| C-H | C#CC1[CH]CC(=O)C(OC)C1 + [H] | 418 |
| C-H | C#CC1[CH]C(OC)C(=O)CC1 + [H] | 422 |
| C-C | [C]#C + COC1C[CH]CCC1=O | 520 |
| C-H | [C]#CC1CCC(=O)C(OC)C1 + [H] | 558 |

### C#CC(O)C(=O)OCC(F)(F)F

| bond | radicals formed | bond dissociation enthalpy (kJ/mol) |
| --- | --- | --- |
| C-C | C#C[CH]O + O=[C]OCC(F)(F)F | 319 |
| C-H | C#C[C](O)C(=O)OCC(F)(F)F + [H] | 326 |
| C-O | C#C[CH]C(=O)OCC(F)(F)F + [OH] | 326 |
| C-C | C#CC(O)C(=O)O[CH2] + F[C](F)F | 402 |
| C-O | C#CC(O)[C]=O + [O]CC(F)(F)F | 419 |
| C-H | C#CC(O)C(=O)O[CH]C(F)(F)F + [H] | 422 |
| C-C | [C]#C + O=C([CH]O)OCC(F)(F)F | 438 |
| O-H | C#CC([O])C(=O)OCC(F)(F)F + [H] | 467 |
| C-F | C#CC(O)C(=O)OC[C](F)F + [F] | 530 |
| C-H | [C]#CC(O)C(=O)OCC(F)(F)F + [H] | 559 |